Vibrations, computed (isolated molecules, harmonic):

CP(C)C/N=C/c1ccc(F)cc1, C10H13FNP:

Vibrational wavenumbers, cm⁻¹: 25, 44, 53, 88, 133, 180, 196, 202, 234, 244, 268, 314, 359, 388, 423, 433, 465, 525, 592, 644, 667, 715, 728, 735, 778, 812, 832, 840, 854, 882, 913, 946, 958, 970, 987, 995, 1032, 1056, 1111, 1170, 1229, 1247, 1268, 1272, 1312, 1319, 1326, 1330, 1398, 1446, 1463, 1466, 1471, 1479, 1483, 1551, 1638, 1656, 1692, 2977, 3002, 3030, 3036, 3076, 3120, 3124, 3124, 3131, 3180, 3205, 3218, 3220
Zero-point energy: 130.5 kcal/mol
Entropy at 298.15 K (vibrations below 60 cm^-1 counted as 60): 488.5 J/(mol K)
Rotational constants (GHz): 1.887, 0.263, 0.254

CP(C)C/N=C\c1ccc(F)cc1, C10H13FNP:

Vibrational wavenumbers, cm⁻¹: 33, 50, 58, 92, 138, 169, 182, 196, 210, 266, 286, 330, 365, 413, 418, 431, 489, 546, 625, 651, 683, 715, 727, 738, 802, 823, 837, 848, 851, 873, 893, 940, 961, 969, 976, 999, 1009, 1035, 1116, 1180, 1211, 1238, 1262, 1269, 1316, 1316, 1330, 1331, 1408, 1446, 1464, 1466, 1476, 1479, 1491, 1550, 1636, 1655, 1683, 3001, 3024, 3029, 3063, 3094, 3112, 3116, 3125, 3138, 3182, 3186, 3216, 3217
Zero-point energy: 130.7 kcal/mol
Entropy at 298.15 K (vibrations below 60 cm^-1 counted as 60): 487.0 J/(mol K)
Rotational constants (GHz): 1.546, 0.319, 0.278